Distorted molecules, calculated positions (Å) and forces (kcal/mol/Å, ±0.2). Atoms in the order of the SMILES, hydrogens last

## C=Cc1cc(-c2ccc(N)cc2)no1

Energy above the relaxed shape: 202.8 kcal/mol

| atom | x (Å) | y (Å) | z (Å) | Fx (kcal/mol/Å) | Fy (kcal/mol/Å) | Fz (kcal/mol/Å) |
| --- | --- | --- | --- | --- | --- | --- |
| C1 | 2.678 | 3.309 | 3.435 | 6.5 | -189.2 | -243.5 |
| C2 | 1.490 | 2.711 | 3.055 | 83.5 | -30.9 | -51.3 |
| C3 | 1.286 | 1.646 | 1.930 | 97.9 | 106.2 | 68.5 |
| C4 | 0.170 | 1.214 | 1.406 | -47.3 | -24.7 | 35.0 |
| C5 | 0.795 | 0.351 | 0.398 | -302.5 | -32.1 | -25.0 |
| C6 | -0.102 | -0.417 | -0.500 | 22.3 | -111.4 | -116.4 |
| C7 | -1.544 | -0.512 | -0.672 | 257.9 | 364.7 | 378.3 |
| C8 | -2.208 | -1.242 | -1.255 | -304.7 | -282.1 | -273.1 |
| C9 | -1.614 | -2.065 | -2.232 | -131.8 | -56.0 | -57.2 |
| N10 | -2.476 | -2.923 | -3.176 | 277.0 | -3.1 | 129.0 |
| C11 | -0.315 | -2.114 | -2.362 | 112.5 | -71.1 | -41.1 |
| C12 | 0.517 | -1.435 | -1.508 | -79.2 | 104.3 | 87.7 |
| N13 | 1.935 | 0.563 | 0.191 | 192.2 | -48.6 | -95.8 |
| O14 | 2.475 | 1.247 | 1.131 | -37.2 | 76.4 | 98.4 |
| H15 | 2.774 | 3.756 | 4.236 | 23.7 | 112.5 | 170.3 |
| H16 | 3.730 | 2.843 | 2.772 | -75.9 | 41.4 | 54.2 |
| H17 | 0.590 | 2.958 | 3.476 | -46.2 | 13.9 | 30.0 |
| H18 | -0.921 | 1.395 | 1.911 | 70.0 | -18.4 | -41.6 |
| H19 | -2.037 | 0.177 | 0.238 | 16.5 | -33.1 | -58.4 |
| H20 | -3.369 | -1.246 | -1.304 | 48.1 | 2.4 | 12.8 |
| H21 | -3.300 | -2.679 | -3.226 | -230.1 | 63.6 | -34.8 |
| H22 | -1.859 | -3.281 | -3.831 | 0.4 | -16.1 | -42.2 |
| H23 | 0.170 | -2.942 | -3.058 | -23.8 | 46.2 | 27.4 |
| H24 | 1.524 | -1.332 | -1.493 | 70.3 | -14.7 | -11.2 |

## C=C(C)/C(Cc1ccc(C#N)cc1)=N/C

Energy above the relaxed shape: 264.5 kcal/mol

| atom | x (Å) | y (Å) | z (Å) | Fx (kcal/mol/Å) | Fy (kcal/mol/Å) | Fz (kcal/mol/Å) |
| --- | --- | --- | --- | --- | --- | --- |
| C1 | -2.463 | 0.665 | 0.083 | -141.0 | -29.5 | 62.5 |
| C2 | -1.967 | 0.809 | -1.106 | 138.0 | 35.2 | 109.6 |
| C3 | -2.533 | 0.758 | -2.288 | -158.4 | -124.2 | -201.3 |
| C4 | -0.513 | 1.024 | -1.120 | 91.7 | 38.4 | 50.3 |
| C5 | 0.377 | 1.250 | 0.218 | -132.8 | 67.8 | 23.2 |
| C6 | 0.671 | 0.003 | 0.872 | 0.2 | 127.0 | 80.3 |
| C7 | 1.035 | -1.030 | 0.264 | -39.6 | -110.2 | -166.3 |
| C8 | 1.153 | -2.181 | 0.914 | 67.5 | -150.3 | -202.6 |
| C9 | 1.307 | -2.449 | 2.111 | 46.4 | 34.1 | 319.2 |
| C10 | 1.747 | -3.604 | 2.898 | -112.5 | 489.3 | -307.1 |
| N11 | 1.896 | -4.508 | 3.349 | 94.3 | -500.9 | 264.8 |
| C12 | 1.242 | -1.279 | 3.051 | -28.6 | 29.8 | -350.0 |
| C13 | 0.819 | -0.081 | 2.220 | -6.4 | 42.1 | 153.2 |
| N14 | 0.147 | 1.103 | -2.190 | -10.6 | 10.4 | -49.8 |
| C15 | 1.603 | 1.405 | -2.415 | -107.9 | 103.7 | 85.4 |
| H16 | -3.711 | 0.334 | 0.087 | 85.0 | 26.6 | 6.3 |
| H17 | -2.019 | 0.857 | 1.068 | -1.1 | -11.4 | -19.9 |
| H18 | -2.622 | 1.513 | -3.104 | 13.5 | -1.4 | 31.2 |
| H19 | -1.977 | -0.242 | -2.963 | -40.3 | 63.7 | 42.4 |
| H20 | -3.786 | 0.381 | -2.029 | 80.2 | 23.2 | -28.1 |
| H21 | -0.439 | 1.921 | 1.091 | 63.2 | -37.5 | -60.6 |
| H22 | 1.218 | 1.899 | 0.026 | 2.8 | -0.3 | -2.5 |
| H23 | 0.621 | -1.183 | -0.764 | 33.5 | 10.4 | 5.9 |
| H24 | 1.540 | -3.123 | 0.291 | -34.3 | 44.5 | 14.1 |
| H25 | 1.080 | -1.051 | 3.914 | -23.6 | 24.3 | 239.1 |
| H26 | 0.450 | 1.032 | 2.794 | 31.2 | -82.0 | -27.7 |
| H27 | 1.827 | 2.519 | -2.289 | -8.5 | -33.1 | 10.0 |
| H28 | 1.657 | 1.272 | -3.364 | 28.5 | -32.2 | -136.5 |
| H29 | 2.112 | 0.814 | -1.811 | 69.6 | -57.4 | 54.7 |